**Reaction enthalpies from bond strengths (calculated, isolated molecules, 298.15 K, bond dissociation enthalpies in kcal/mol, from a machine-learned potential, ±0.5 kcal/mol)**

C#CN1CC(C(=O)O)CC1=O + methane, C -> CN1CC(C(=O)O)CC1=O + acetylene, C#C: ΔH 0.4 kcal/mol
  broken: N-C in C#CN1CC(C(=O)O)CC1=O 122.9, C-H in methane, C 104.7
  formed: N-C in CN1CC(C(=O)O)CC1=O 94.0, C-H in acetylene, C#C 133.2

NC1CC(C2CC2)CO1 + ammonia, N -> NC1COC(N)C1 + cyclopropane, C1CC1: ΔH 9.5 kcal/mol
  broken: C-C in NC1CC(C2CC2)CO1 96.7, N-H in ammonia, N 107.2
  formed: C-N in NC1COC(N)C1 85.7, C-H in cyclopropane, C1CC1 108.7

NC(=O)c1cscc1C(N)=O + chlorine, ClCl -> NC(=O)Cl + NC(=O)c1cscc1Cl: ΔH -19.1 kcal/mol
  broken: C-C in NC(=O)c1cscc1C(N)=O 103.9, Cl-Cl in chlorine, ClCl 57.8
  formed: C-Cl in NC(=O)Cl 84.4, C-Cl in NC(=O)c1cscc1Cl 96.4

COC(=O)CC(C)(C)[N+](=O)[O-] + chloromethane, CCl -> CCC(C)(C)[N+](=O)[O-] + COC(=O)Cl: ΔH 0.6 kcal/mol
  broken: C-C in COC(=O)CC(C)(C)[N+](=O)[O-] 94.0, C-Cl in chloromethane, CCl 83.6
  formed: C-C in CCC(C)(C)[N+](=O)[O-] 91.0, C-Cl in COC(=O)Cl 86.0

NCc1ccc(O)[nH]1 + chlorine, ClCl -> NCCl + Oc1ccc(Cl)[nH]1: ΔH -20.8 kcal/mol
  broken: C-C in NCc1ccc(O)[nH]1 105.0, Cl-Cl in chlorine, ClCl 57.8
  formed: C-Cl in NCCl 81.9, C-Cl in Oc1ccc(Cl)[nH]1 101.7